**Bond dissociation enthalpy by substituent (computed, gas phase, 298.15 K, machine-learned potential, ±2 kJ/mol)**

substituent: molecule, product, bond dissociation enthalpy (kJ/mol)
4-cyanophenyl: N#Cc1ccc(-c2ccnc(S)n2)cc1, N#Cc1ccc(-c2[c]cnc(S)n2)cc1 + [H], 476
tert-butyl: CC(C)(C)c1ccnc(S)n1, CC(C)(C)c1[c]cnc(S)n1 + [H], 477
acetamido: CC(=O)Nc1ccnc(S)n1, CC(=O)Nc1[c]cnc(S)n1 + [H], 485
methoxycarbonyl: COC(=O)c1ccnc(S)n1, COC(=O)c1[c]cnc(S)n1 + [H], 489
carbamoyl: NC(=O)c1ccnc(S)n1, NC(=O)c1[c]cnc(S)n1 + [H], 492